**Computed bond strengths (isolated molecules, 298.15 K, ±2 kJ/mol)**

NC(=O)Nc1cccs1:

bond	radicals formed	bond dissociation enthalpy (kJ/mol)
C-N	amino radical ([NH2]) + O=[C]Nc1cccs1	411
C-N	N[C]=O + [NH]c1cccs1	306
C-N	[NH]C(N)=O + [c]1cccs1	454
N-H	[NH]C(=O)Nc1cccs1 + hydrogen atom ([H])	441
N-H	NC(=O)[N]c1cccs1 + hydrogen atom ([H])	337
C-H	NC(=O)Nc1[c]ccs1 + hydrogen atom ([H])	487
C-H	NC(=O)Nc1c[c]cs1 + hydrogen atom ([H])	483
C-H	NC(=O)Nc1cc[c]s1 + hydrogen atom ([H])	488

CC(C)n1cnnc1CCC(C=O)c1cc(OCBr)nnn1:

bond	radicals formed	bond dissociation enthalpy (kJ/mol)
C-C	methyl radical ([CH3]) + C[CH]n1cnnc1CCC(C=O)c1cc(OCBr)nnn1	364
C-N	isopropyl radical (C[CH]C) + O=CC(CCC1=NN=C[N]1)c1cc(OCBr)nnn1	371
C-C	CC(C)n1[c]nnc1 + [CH2]CC(C=O)c1cc(OCBr)nnn1	484
C-C	[CH2]c1nncn1C(C)C + [CH2]C(C=O)c1cc(OCBr)nnn1	353
C-C	[CH2]Cc1nncn1C(C)C + O=C[CH]c1cc(OCBr)nnn1	332
C-C	CC(C)n1cnnc1CC[CH]c1cc(OCBr)nnn1 + formyl radical ([CH]=O)	308
C-C	CC(C)n1cnnc1CC[CH]C=O + BrCOc1c[c]nnn1	391
C-O	CC(C)n1cnnc1CCC(C=O)c1c[c]nnn1 + [O]CBr	425
C-O	CC(C)n1cnnc1CCC(C=O)c1cc([O])nnn1 + [CH2]Br	332
C-Br	[CH2]Oc1cc(C(C=O)CCc2nncn2C(C)C)nnn1 + bromine atom ([Br])	278
C-H	[CH2]C(C)n1cnnc1CCC(C=O)c1cc(OCBr)nnn1 + hydrogen atom ([H])	429
C-H	C[C](C)n1cnnc1CCC(C=O)c1cc(OCBr)nnn1 + hydrogen atom ([H])	401
C-H	CC(C)n1[c]nnc1CCC(C=O)c1cc(OCBr)nnn1 + hydrogen atom ([H])	483
C-H	CC(C)n1cnnc1[CH]CC(C=O)c1cc(OCBr)nnn1 + hydrogen atom ([H])	373
C-H	CC(C)n1cnnc1C[CH]C(C=O)c1cc(OCBr)nnn1 + hydrogen atom ([H])	418
C-H	CC(C)n1cnnc1CC[C](C=O)c1cc(OCBr)nnn1 + hydrogen atom ([H])	341
C-H	CC(C)n1cnnc1CCC([C]=O)c1cc(OCBr)nnn1 + hydrogen atom ([H])	380
C-H	CC(C)n1cnnc1CCC(C=O)c1[c]c(OCBr)nnn1 + hydrogen atom ([H])	478
C-H	CC(C)n1cnnc1CCC(C=O)c1cc(O[CH]Br)nnn1 + hydrogen atom ([H])	410

c1ccc(CC2COCO2)cc1:

bond	radicals formed	bond dissociation enthalpy (kJ/mol)
C-C	phenyl radical ([c]1ccccc1) + [CH2]C1COCO1	436
C-C	benzyl radical ([CH2]c1ccccc1) + [CH]1COCO1	316
C-H	[c]1ccc(CC2COCO2)cc1 + hydrogen atom ([H])	473
C-H	[c]1cccc(CC2COCO2)c1 + hydrogen atom ([H])	471
C-H	[c]1ccccc1CC1COCO1 + hydrogen atom ([H])	471
C-H	[CH](c1ccccc1)C1COCO1 + hydrogen atom ([H])	376
C-H	c1ccc(C[C]2COCO2)cc1 + hydrogen atom ([H])	396
C-H	[CH]1OCOC1Cc1ccccc1 + hydrogen atom ([H])	399
C-H	[CH]1OCC(Cc2ccccc2)O1 + hydrogen atom ([H])	391